## Bond dissociation enthalpy by substituent (calculated, isolated molecules, 298.15 K, ±0.5 kcal/mol)

substituent: molecule | product | bond dissociation enthalpy (kcal/mol)
isopropyl: C#Cc1coc(C(C)C)n1 | C#Cc1[c]oc(C(C)C)n1 + [H] | 121.6
methyl: C#Cc1coc(C)n1 | C#Cc1[c]oc(C)n1 + [H] | 121.8
vinyl: C#Cc1coc(C=C)n1 | C#Cc1[c]oc(C=C)n1 + [H] | 121.9
cyclopropyl: C#Cc1coc(C2CC2)n1 | C#Cc1[c]oc(C2CC2)n1 + [H] | 122.0
bromo: C#Cc1coc(Br)n1 | C#Cc1[c]oc(Br)n1 + [H] | 122.4
chloro: C#Cc1coc(Cl)n1 | C#Cc1[c]oc(Cl)n1 + [H] | 122.5
trifluoromethyl: C#Cc1coc(C(F)(F)F)n1 | C#Cc1[c]oc(C(F)(F)F)n1 + [H] | 122.8
methylsulfonyl: C#Cc1coc(S(C)(=O)=O)n1 | C#Cc1[c]oc(S(C)(=O)=O)n1 + [H] | 122.8